Calculated conformers (gas phase, atoms numbered as in the SMILES, hydrogens last, ±0.1 kcal/mol)

CNCCO[C@H](CO)O[C@H]1CCCN1:

| conformer | shape | energy above the lowest (kcal/mol) |
| --- | --- | --- |
| 1 | C1-N2-C3-C4 176°; N2-C3-C4-O5 -64°; C3-C4-O5-C6 178°; C4-O5-C6-C7 -94°; O5-C6-C7-O8 -180° | 0.00 |
| 2 | C1-N2-C3-C4 -77°; N2-C3-C4-O5 -70°; C3-C4-O5-C6 145°; C4-O5-C6-C7 65°; O5-C6-C7-O8 53°; hydrogen bond O8-H···O5 2.24 Å | 0.10 |
| 3 | C1-N2-C3-C4 -64°; N2-C3-C4-O5 -180°; C3-C4-O5-C6 -177°; C4-O5-C6-C7 -174°; O5-C6-C7-O8 172°; hydrogen bond O8-H···N14 1.94 Å | 0.69 |
| 4 | C1-N2-C3-C4 -171°; N2-C3-C4-O5 61°; C3-C4-O5-C6 81°; C4-O5-C6-C7 -171°; O5-C6-C7-O8 168°; hydrogen bond O8-H···N14 1.89 Å | 1.11 |
| 5 | C1-N2-C3-C4 -52°; N2-C3-C4-O5 -45°; C3-C4-O5-C6 -60°; C4-O5-C6-C7 -79°; O5-C6-C7-O8 -177°; hydrogen bond N2-H···N14 2.27 Å | 2.41 |

CNCCO[C@H](CO)O[C@@H]1CCCN1:

| conformer | shape | energy above the lowest (kcal/mol) |
| --- | --- | --- |
| 1 | C1-N2-C3-C4 84°; N2-C3-C4-O5 69°; C3-C4-O5-C6 -131°; C4-O5-C6-C7 65°; O5-C6-C7-O8 52°; hydrogen bond O8-H···N2 1.94 Å | 0.00 |
| 2 | C1-N2-C3-C4 172°; N2-C3-C4-O5 -73°; C3-C4-O5-C6 166°; C4-O5-C6-C7 55°; O5-C6-C7-O8 -81°; hydrogen bond O8-H···O9 2.16 Å; hydrogen bond N14-H···N2 2.28 Å | 1.40 |
| 3 | C1-N2-C3-C4 -174°; N2-C3-C4-O5 66°; C3-C4-O5-C6 -117°; C4-O5-C6-C7 -162°; O5-C6-C7-O8 59°; hydrogen bond N2-H···O9 2.26 Å; hydrogen bond N14-H···N2 2.24 Å | 2.44 |
| 4 | C1-N2-C3-C4 -178°; N2-C3-C4-O5 67°; C3-C4-O5-C6 -179°; C4-O5-C6-C7 -167°; O5-C6-C7-O8 -48° | 4.11 |
| 5 | C1-N2-C3-C4 177°; N2-C3-C4-O5 177°; C3-C4-O5-C6 171°; C4-O5-C6-C7 -176°; O5-C6-C7-O8 -61° | 6.16 |